## Deprotonation enthalpies of OCC1C=CC=C1 (computed, isolated molecules, 298.15 K, ±0.4 kcal/mol)

ion formed: atom; deprotonation enthalpy (kcal/mol)
[O-]CC1C=CC=C1: O; 370.1